## Bond dissociation enthalpies (calculated, isolated molecules, 298.15 K, ±0.5 kcal/mol)

### CC(=O)OCC(O)CC1CC1

bond	radicals formed	bond dissociation enthalpy (kcal/mol)
C-H	CC(=O)OCC(O)CC1[CH]C1 + hydrogen atom, [H]	108.9
O-H	CC(=O)OCC([O])CC1CC1 + hydrogen atom, [H]	107.3
C-H	CC(=O)OCC(O)C[C]1CC1 + hydrogen atom, [H]	106.2
C-C	[CH2]C(O)COC(C)=O + [CH]1CC1	99.6
C-H	CC(=O)O[CH]C(O)CC1CC1 + hydrogen atom, [H]	99.4
C-O	acetyl radical, C[C]=O + [O]CC(O)CC1CC1	99.4
C-H	[CH2]C(=O)OCC(O)CC1CC1 + hydrogen atom, [H]	98.7
C-H	CC(=O)OCC(O)[CH]C1CC1 + hydrogen atom, [H]	98.0
C-O	CC(=O)OC[CH]CC1CC1 + hydroxyl radical, [OH]	97.1
C-C	methyl radical, [CH3] + O=[C]OCC(O)CC1CC1	94.4
C-H	CC(=O)OC[C](O)CC1CC1 + hydrogen atom, [H]	90.9
C-O	CC([O])=O + [CH2]C(O)CC1CC1	90.2
C-C	[CH2]OC(C)=O + O[CH]CC1CC1	86.7
C-C	CC(=O)OC[CH]O + [CH2]C1CC1	80.2

### CC(=O)OCC(O)CC=O

bond	radicals formed	bond dissociation enthalpy (kcal/mol)
O-H	CC(=O)OCC([O])CC=O + hydrogen atom, [H]	108.0
C-H	CC(=O)O[CH]C(O)CC=O + hydrogen atom, [H]	99.4
C-O	acetyl radical, C[C]=O + [O]CC(O)CC=O	99.1
C-H	[CH2]C(=O)OCC(O)CC=O + hydrogen atom, [H]	98.8
C-O	CC(=O)OC[CH]CC=O + hydroxyl radical, [OH]	96.7
C-C	methyl radical, [CH3] + O=[C]OCC(O)CC=O	94.5
C-H	CC(=O)OCC(O)[CH]C=O + hydrogen atom, [H]	92.7
C-H	CC(=O)OC[C](O)CC=O + hydrogen atom, [H]	91.3
C-H	CC(=O)OCC(O)C[C]=O + hydrogen atom, [H]	89.8
C-O	CC([O])=O + [CH2]C(O)CC=O	89.4
C-C	[CH2]OC(C)=O + O=CC[CH]O	86.0
C-C	[CH2]C(O)COC(C)=O + formyl radical, [CH]=O	85.1
C-C	CC(=O)OC[CH]O + [CH2]C=O	76.6